Enthalpies of isomers of C12H11NO4 (calculated, isolated molecules, 298.15 K, ±3 kJ/mol):

isomer: ΔH relative to the lowest isomer listed (kJ/mol)
N#Cc1ccc([C@H](O)C(=O)CCC(=O)O)cc1: 0.0
COC(=O)CC(=O)[C@H](O)c1ccc(C#N)cc1: 57.8
C=C[C@H]1C(=O)OC[C@@H]1c1ccc([N+](=O)[O-])cc1: 328.3
CC(=O)CCC(=C=O)c1ccc([N+](=O)[O-])cc1: 361.0
C#C[C@H](Cc1ccc([N+](=O)[O-])cc1)OC(C)=O: 431.0
C=C(CO/C=C/C=O)c1ccc([N+](=O)[O-])cc1: 451.5